Proton affinities, computed (isolated molecules, 298.15 K, ±0.02 eV):

CC(=O)Nc1cc(C)cc(C(C)C)c1:

ion formed	atom	proton affinity (eV)
CC(=[OH+])Nc1cc(C)cc(C(C)C)c1	O	9.476

CC(S)P(CC=O)c1ccc(S(N)(=O)=O)cc1C=NO:

ion formed	atom	proton affinity (eV)
CC(S)[PH+](CC=O)c1ccc(S(N)(=O)=O)cc1C=NO	P	9.841
CC(S)P(CC=O)c1ccc(S(N)(=O)=O)cc1C=[NH+]O	N	9.268
CC(S)P(CC=O)c1ccc(S(N)(=O)=O)cc1C=N[OH2+]	O	8.696
CC([SH2+])P(CC=O)c1ccc(S(N)(=O)=O)cc1C=NO	S	8.630
CC(S)P(CC=O)c1ccc(S(N)(=O)=[OH+])cc1C=NO	O	8.409

O=CC1C=N1:

ion formed	atom	proton affinity (eV)
[OH+]=CC1C=N1	O	8.192
O=CC1C=[NH+]1	N	8.009

NNCOC1(Cl)NC1(Br)C(N)=O:

ion formed	atom	proton affinity (eV)
NC(=O)C1(Br)NC1(Cl)OCN[NH3+]	N	9.934
N[NH2+]COC1(Cl)NC1(Br)C(N)=O	N	9.436
NNCOC1(Cl)[NH2+]C1(Br)C(N)=O	N	9.358